Molecules relaxed and distorted: calculated positions (Å); atoms in the order of the SMILES, hydrogens last

O=CCOC(=O)/C=C\c1ccc([N+](=O)[O-])cc1:

2.293 eV higher:
atom x y z
O1 -2.725 1.153 1.158
C2 -3.038 0.719 2.179
C3 -2.052 0.653 3.328
O4 -0.831 1.164 3.009
C5 -0.096 0.398 2.192
O6 -0.421 -0.664 1.851
C7 1.148 1.170 1.896
C8 1.818 1.071 0.637
C9 1.251 0.264 -0.568
C10 2.326 -0.339 -1.315
C11 2.006 -1.066 -2.392
C12 0.666 -1.110 -2.798
N13 0.346 -1.870 -4.062
O14 -0.905 -1.760 -4.377
O15 1.160 -2.396 -4.634
C16 -0.372 -0.459 -2.070
C17 0.060 0.279 -0.974
H18 -3.964 0.206 2.339
H19 -2.538 1.178 4.178
H20 -2.063 -0.478 3.621
H21 1.535 1.816 2.613
H22 2.726 1.580 0.567
H23 3.372 -0.346 -1.014
H24 2.702 -1.604 -2.969
H25 -1.310 -0.466 -2.404
H26 -0.787 0.815 -0.410

Relaxed:
atom x y z
O1 -2.720 1.195 1.136
C2 -3.024 0.720 2.197
C3 -2.085 0.619 3.376
O4 -0.817 1.170 3.086
C5 -0.085 0.429 2.217
O6 -0.413 -0.670 1.856
C7 1.146 1.157 1.846
C8 1.777 1.043 0.669
C9 1.351 0.288 -0.520
C10 2.325 -0.365 -1.279
C11 1.982 -1.079 -2.417
C12 0.651 -1.102 -2.799
N13 0.277 -1.841 -4.011
O14 -0.899 -1.826 -4.345
O15 1.165 -2.428 -4.614
C16 -0.338 -0.440 -2.087
C17 0.019 0.256 -0.942
H18 -4.036 0.319 2.383
H19 -2.493 1.192 4.207
H20 -2.010 -0.429 3.669
H21 1.543 1.817 2.603
H22 2.709 1.585 0.562
H23 3.360 -0.324 -0.968
H24 2.719 -1.599 -3.007
H25 -1.359 -0.472 -2.432
H26 -0.743 0.783 -0.385

O=C(/C=C/[C@H](O)c1ccc(Cl)cc1)C1CC1:

0.354 eV higher:
atom x y z
O1 -1.002 2.161 -3.007
C2 -0.515 1.893 -1.913
C3 -1.168 0.904 -1.105
C4 -0.815 0.492 0.142
C5 -1.576 -0.546 0.920
O6 -2.063 -0.008 2.173
C7 -0.656 -1.741 1.227
C8 -0.227 -1.987 2.526
C9 0.643 -3.008 2.745
C10 1.036 -3.853 1.707
Cl11 2.095 -5.200 2.007
C12 0.597 -3.598 0.431
C13 -0.228 -2.509 0.204
C14 0.719 2.593 -1.413
C15 0.907 4.079 -1.765
C16 1.719 3.031 -2.476
H17 -2.071 0.434 -1.579
H18 0.024 0.949 0.637
H19 -2.407 -0.894 0.330
H20 -2.654 0.749 1.940
H21 -0.590 -1.366 3.353
H22 0.958 -3.222 3.762
H23 0.933 -4.229 -0.342
H24 -0.563 -2.345 -0.846
H25 1.090 2.281 -0.443
H26 0.090 4.481 -2.354
H27 1.339 4.684 -1.046
H28 1.387 2.798 -3.486
H29 2.751 2.897 -2.222

Relaxed:
atom x y z
O1 -0.990 2.206 -3.002
C2 -0.513 1.918 -1.916
C3 -1.186 0.887 -1.092
C4 -0.830 0.507 0.140
C5 -1.568 -0.544 0.918
O6 -2.040 -0.008 2.144
C7 -0.657 -1.707 1.226
C8 -0.213 -1.964 2.519
C9 0.644 -3.032 2.770
C10 1.052 -3.838 1.719
Cl11 2.113 -5.171 2.027
C12 0.621 -3.597 0.421
C13 -0.230 -2.529 0.182
C14 0.716 2.584 -1.421
C15 0.878 4.046 -1.790
C16 1.708 3.024 -2.476
H17 -2.045 0.436 -1.576
H18 0.017 0.947 0.653
H19 -2.406 -0.907 0.315
H20 -2.607 0.738 1.938
H21 -0.547 -1.336 3.329
H22 0.989 -3.239 3.772
H23 0.948 -4.238 -0.385
H24 -0.567 -2.331 -0.828
H25 1.117 2.270 -0.471
H26 0.061 4.472 -2.350
H27 1.343 4.682 -1.054
H28 1.439 2.775 -3.492
H29 2.752 2.948 -2.220

O=C(CBr)[C@H](O)S:

Relaxed:
atom x y z
O1 -1.625 0.287 0.512
C2 -0.502 0.318 0.062
C3 0.247 1.608 -0.133
Br4 0.262 1.984 -2.039
C5 0.187 -0.986 -0.301
O6 -0.737 -1.994 -0.494
S7 1.397 -1.312 1.041
H8 1.282 1.536 0.180
H9 -0.274 2.423 0.354
H10 0.804 -0.870 -1.192
H11 -1.534 -1.721 -0.020
H12 0.493 -1.275 2.028

1.771 eV higher:
atom x y z
O1 -1.712 0.446 0.413
C2 -0.613 0.332 0.078
C3 0.182 1.593 -0.180
Br4 0.248 2.020 -1.994
C5 0.192 -1.045 -0.437
O6 -0.712 -2.016 -0.533
S7 1.377 -1.256 1.170
H8 1.161 1.601 0.273
H9 -0.207 2.355 0.388
H10 0.738 -0.953 -1.236
H11 -1.579 -1.791 0.003
H12 0.474 -1.148 1.988

C#C[C@H](NC(C)C)C(=O)O:

0.161 eV higher:
atom x y z
C1 0.844 0.200 3.204
C2 0.079 0.079 2.283
C3 -0.784 -0.028 1.107
N4 -0.199 0.552 -0.104
C5 0.770 -0.322 -0.788
C6 0.039 -1.404 -1.564
C7 1.610 0.535 -1.715
C8 -2.180 0.574 1.366
O9 -2.756 0.473 2.410
O10 -2.697 1.165 0.288
H11 1.495 0.304 4.037
H12 -0.979 -1.084 0.911
H13 0.277 1.406 0.162
H14 1.431 -0.791 -0.048
H15 0.756 -2.056 -2.062
H16 -0.581 -2.029 -0.923
H17 -0.665 -0.904 -2.396
H18 0.975 1.033 -2.449
H19 2.334 -0.079 -2.247
H20 2.158 1.297 -1.159
H21 -1.990 1.126 -0.387

Relaxed:
atom x y z
C1 0.844 0.200 3.204
C2 0.079 0.079 2.283
C3 -0.784 -0.028 1.107
N4 -0.199 0.552 -0.104
C5 0.770 -0.322 -0.788
C6 0.039 -1.404 -1.564
C7 1.610 0.535 -1.715
C8 -2.180 0.574 1.366
O9 -2.756 0.473 2.410
O10 -2.697 1.165 0.288
H11 1.495 0.304 4.037
H12 -0.979 -1.084 0.911
H13 0.277 1.406 0.162
H14 1.431 -0.791 -0.048
H15 0.756 -2.056 -2.062
H16 -0.581 -2.029 -0.923
H17 -0.601 -0.950 -2.322
H18 0.975 1.033 -2.449
H19 2.334 -0.079 -2.247
H20 2.158 1.297 -1.159
H21 -1.990 1.126 -0.387

C1=C(Oc2ccccc2)[C@H]([C@@H]2CO2)CC1:

Relaxed:
atom x y z
C1 0.075 -1.288 0.193
C2 -0.521 -0.276 -0.444
O3 0.009 0.878 -0.941
C4 1.373 1.033 -0.750
C5 1.833 1.632 0.413
C6 3.201 1.821 0.581
C7 4.090 1.411 -0.406
C8 3.612 0.811 -1.566
C9 2.246 0.619 -1.743
C10 -2.010 -0.426 -0.569
C11 -2.708 0.587 0.308
C12 -3.067 0.316 1.697
O13 -4.063 0.313 0.667
C14 -2.217 -1.896 -0.167
C15 -0.942 -2.321 0.597
H16 1.126 -1.344 0.429
H17 1.122 1.943 1.166
H18 3.569 2.291 1.483
H19 5.153 1.559 -0.273
H20 4.301 0.495 -2.337
H21 1.850 0.156 -2.636
H22 -2.330 -0.242 -1.597
H23 -2.533 1.621 0.030
H24 -2.851 -0.655 2.125
H25 -3.142 1.136 2.399
H26 -3.133 -2.035 0.404
H27 -2.308 -2.494 -1.072
H28 -1.094 -2.316 1.680
H29 -0.637 -3.332 0.330

0.581 eV higher:
atom x y z
C1 0.069 -1.259 0.173
C2 -0.510 -0.275 -0.452
O3 0.006 0.887 -0.984
C4 1.377 1.016 -0.754
C5 1.857 1.665 0.432
C6 3.213 1.807 0.573
C7 4.075 1.380 -0.384
C8 3.611 0.816 -1.582
C9 2.288 0.618 -1.708
C10 -2.009 -0.434 -0.534
C11 -2.707 0.587 0.319
C12 -3.079 0.302 1.696
O13 -4.059 0.321 0.667
C14 -2.247 -1.921 -0.177
C15 -0.959 -2.290 0.540
H16 1.123 -1.321 0.449
H17 1.117 1.949 1.160
H18 3.514 2.322 1.466
H19 5.138 1.577 -0.297
H20 4.330 0.497 -2.334
H21 1.858 0.182 -2.648
H22 -2.299 -0.268 -1.564
H23 -2.575 1.624 0.054
H24 -2.831 -0.689 2.111
H25 -3.142 1.162 2.424
H26 -3.103 -2.018 0.393
H27 -2.291 -2.496 -1.073
H28 -1.083 -2.281 1.681
H29 -0.636 -3.331 0.346

CCCC(=N)CC:

1.177 eV higher:
atom x y z
C1 0.963 2.483 -1.307
C2 0.147 1.229 -1.000
C3 0.100 0.910 0.393
C4 -0.543 -0.371 0.665
N5 -1.869 -0.437 1.027
C6 0.265 -1.624 0.543
C7 -0.539 -2.941 0.752
H8 0.970 2.762 -2.403
H9 0.401 3.419 -0.913
H10 1.937 2.485 -1.089
H11 -0.803 1.389 -1.477
H12 0.664 0.399 -1.610
H13 -0.355 1.675 0.990
H14 1.230 0.858 0.723
H15 -2.267 0.467 1.056
H16 1.044 -1.548 1.299
H17 0.785 -1.621 -0.422
H18 0.186 -3.775 0.702
H19 -1.288 -3.014 0.033
H20 -1.015 -2.859 1.731

Relaxed:
atom x y z
C1 0.930 2.534 -1.365
C2 0.169 1.251 -1.067
C3 0.163 0.927 0.428
C4 -0.562 -0.362 0.724
N5 -1.795 -0.437 1.041
C6 0.252 -1.622 0.597
C7 -0.542 -2.905 0.761
H8 0.931 2.758 -2.430
H9 0.482 3.381 -0.846
H10 1.967 2.455 -1.037
H11 -0.862 1.337 -1.414
H12 0.616 0.422 -1.619
H13 -0.316 1.744 0.972
H14 1.195 0.860 0.781
H15 -2.199 0.499 1.097
H16 1.053 -1.566 1.341
H17 0.758 -1.602 -0.372
H18 0.114 -3.770 0.683
H19 -1.314 -2.981 -0.001
H20 -1.041 -2.926 1.727

CC(=O)N/C=C\CCC(=O)O:

6.878 eV higher:
atom x y z
C1 -0.569 -3.293 0.755
C2 -1.447 -2.289 0.265
O3 -2.598 -2.286 -0.094
N4 -0.830 -1.105 -0.270
C5 -1.489 -0.023 -0.615
C6 -0.888 1.053 -1.225
C7 0.601 1.390 -1.386
C8 1.173 2.242 -0.280
C9 1.517 1.374 0.855
O10 1.486 0.394 1.164
O11 1.782 2.323 1.937
H12 0.474 -3.107 0.523
H13 -0.645 -3.082 1.898
H14 -0.892 -4.045 0.817
H15 0.231 -0.799 0.052
H16 -2.620 -0.010 -0.695
H17 -1.418 1.944 -1.491
H18 1.088 0.393 -1.498
H19 0.793 1.838 -2.370
H20 0.680 3.103 -0.180
H21 2.286 2.478 -0.702
H22 1.785 1.770 2.722

Relaxed:
atom x y z
C1 -0.597 -3.208 0.842
C2 -1.460 -2.198 0.129
O3 -2.646 -2.366 -0.074
N4 -0.798 -1.059 -0.253
C5 -1.478 0.057 -0.729
C6 -0.889 1.155 -1.218
C7 0.584 1.348 -1.424
C8 1.255 2.186 -0.338
C9 1.442 1.435 0.949
O10 1.443 0.233 1.073
O11 1.665 2.256 1.986
H12 0.428 -3.198 0.479
H13 -0.585 -2.970 1.905
H14 -1.031 -4.194 0.713
H15 0.157 -0.934 0.049
H16 -2.552 -0.038 -0.675
H17 -1.541 1.966 -1.513
H18 1.093 0.386 -1.496
H19 0.740 1.855 -2.378
H20 0.698 3.099 -0.130
H21 2.256 2.496 -0.649
H22 1.816 1.694 2.757